Acidities, calculated (gas phase, 298.15 K, ±2 kJ/mol):

C#CCC(C)=Cc1ccc([N+](=O)[O-])cc1

ion formed	atom	deprotonation enthalpy (kJ/mol)
[C-]#CCC(C)=Cc1ccc([N+](=O)[O-])cc1	C	1540.4

COCC(OC(C)=O)c1ccccc1

ion formed	atom	deprotonation enthalpy (kJ/mol)
[CH2-]C(=O)OC(COC)c1ccccc1	C	1533.1

CS(=O)(=O)c1ccc(CN)cc1

ion formed	atom	deprotonation enthalpy (kJ/mol)
[CH2-]S(=O)(=O)c1ccc(CN)cc1	C	1517.3
CS(=O)(=O)c1ccc(C[NH-])cc1	N	1589.3